**Calculated heats of reaction (isolated molecules, 298.15 K, ±0.6 kcal/mol)**

| reaction | heat of reaction (kcal/mol) | ΔG (kcal/mol) |
| --- | --- | --- |
| C=COCF + hydrogen bromide (Br) = FCOCCBr | -14.3 | -4.5 |
| C=COCF + bromine (BrBr) = FCOC(Br)CBr | -27.8 | -17.1 |
| C=COCF + hydrogen chloride (Cl) = FCOCCCl | -12.0 | -2.2 |
| C=COCF + chlorine (ClCl) = C=COC(F)Cl + hydrogen chloride (Cl) | -30.2 | -30.1 |
| COCCC(=N)O + methane (C) = CCCOC + N=CO | 8.3 | 6.3 |
| COCCC(=N)O + chlorine (ClCl) = N=C(O)CCOCCl + hydrogen chloride (Cl) | -31.7 | -31.0 |
| COCCC(=N)O + chlorine (ClCl) = COC(Cl)CC(=N)O + hydrogen chloride (Cl) | -33.5 | -32.9 |
| COCCC(=N)O + hydrogen ([H][H]) = COCCC(N)O | -14.2 | -5.5 |
| N#Cc1csc(C#N)n1 + water (O) = N#Cc1csc(C(N)=O)n1 | -27.8 | -16.5 |
| N#Cc1csc(C#N)n1 + chlorine (ClCl) = N#Cc1nc(C#N)c(Cl)s1 + hydrogen chloride (Cl) | -22.6 | -22.3 |
| N#Cc1csc(C#N)n1 + methane (C) = hydrogen cyanide (C#N) + Cc1nc(C#N)cs1 | -1.4 | -2.5 |
| N#Cc1csc(C#N)n1 + nitric acid (O[N+](=O)[O-]) = N#Cc1nc(C#N)c([N+](=O)[O-])s1 + water (O) | -16.2 | -15.0 |
| C=C(C)C[SiH3] + chlorine (ClCl) = C=C(C)C([SiH3])Cl + hydrogen chloride (Cl) | -26.7 | -26.2 |
| C=C(C)C[SiH3] + chlorine (ClCl) = C=C(C[SiH3])CCl + hydrogen chloride (Cl) | -27.6 | -27.0 |
| C=C(C)C[SiH3] + water (O) = CC(CO)C[SiH3] | -5.0 | 6.2 |
| C=C(C)C[SiH3] + hydrogen bromide (Br) = CC(C[SiH3])CBr | -14.0 | -2.9 |
| C=CCC(=O)N(C)CN + chlorine (ClCl) = C=CCC(=O)N(CN)CCl + hydrogen chloride (Cl) | -31.8 | -30.3 |
| C=CCC(=O)N(C)CN + bromine (BrBr) = CN(CN)C(=O)CC(Br)CBr | -30.1 | -17.7 |
| C=CCC(=O)N(C)CN + water (O) = C=CCC(=O)O + CNCN | 6.2 | 5.0 |
| C=CCC(=O)N(C)CN + water (O) = CC(O)CC(=O)N(C)CN | -16.3 | -4.3 |
| N#CN1CCC(S)C1 + water (O) = NC(=O)N1CCC(S)C1 | -31.8 | -20.2 |
| N#CN1CCC(S)C1 + chlorine (ClCl) = N#CN1CCC(S)C1Cl + hydrogen chloride (Cl) | -32.4 | -32.0 |
| N#CN1CCC(S)C1 + chlorine (ClCl) = N#CN1CC(S)CC1Cl + hydrogen chloride (Cl) | -31.8 | -31.4 |